Relaxed molecules: computed positions (Å); atoms in the order of the SMILES, hydrogens last

| atom | x (Å) | y (Å) | z (Å) |
| --- | --- | --- | --- |
| N1 | -0.849 | 2.318 | 4.912 |
| C2 | -0.589 | 1.833 | 3.579 |
| N3 | -0.494 | 2.901 | 2.583 |
| C4 | -0.305 | 2.587 | 1.360 |
| C5 | -0.165 | 1.250 | 0.790 |
| C6 | 0.040 | 1.088 | -0.529 |
| C7 | 0.193 | -0.179 | -1.241 |
| C8 | 0.052 | -1.425 | -0.615 |
| C9 | 0.204 | -2.600 | -1.329 |
| C10 | 0.500 | -2.524 | -2.683 |
| N11 | 0.662 | -3.769 | -3.443 |
| O12 | 0.501 | -4.821 | -2.845 |
| O13 | 0.949 | -3.674 | -4.628 |
| C14 | 0.647 | -1.314 | -3.340 |
| C15 | 0.489 | -0.146 | -2.609 |
| H16 | -0.115 | 2.958 | 5.184 |
| H17 | -1.705 | 2.856 | 4.913 |
| H18 | 0.347 | 1.271 | 3.599 |
| H19 | -1.391 | 1.142 | 3.308 |
| H20 | -0.237 | 3.409 | 0.647 |
| H21 | -0.227 | 0.395 | 1.450 |
| H22 | 0.105 | 1.981 | -1.143 |
| H23 | -0.184 | -1.480 | 0.438 |
| H24 | 0.094 | -3.565 | -0.861 |
| H25 | 0.876 | -1.300 | -4.393 |
| H26 | 0.598 | 0.810 | -3.103 |

SMILES: NC/N=C\C=C\c1ccc([N+](=O)[O-])cc1

---

| atom | x (Å) | y (Å) | z (Å) |
| --- | --- | --- | --- |
| C1 | 2.268 | 0.640 | -0.060 |
| C2 | 1.231 | 1.437 | -0.313 |
| C3 | 0.064 | 1.611 | 0.607 |
| C4 | -1.263 | 1.199 | -0.055 |
| C5 | -1.209 | -0.197 | -0.603 |
| S6 | -1.481 | -0.570 | -2.157 |
| C7 | -0.935 | -1.286 | 0.417 |
| C8 | -0.283 | -2.559 | -0.036 |
| O9 | -1.257 | -1.086 | 1.569 |
| H10 | 2.328 | 0.077 | 0.863 |
| H11 | 3.084 | 0.536 | -0.761 |
| H12 | 1.199 | 1.984 | -1.250 |
| H13 | -0.028 | 2.657 | 0.902 |
| H14 | 0.218 | 1.027 | 1.515 |
| H15 | -2.054 | 1.239 | 0.696 |
| H16 | -1.514 | 1.877 | -0.868 |
| H17 | -0.902 | -3.054 | -0.781 |
| H18 | 0.670 | -2.331 | -0.513 |
| H19 | -0.135 | -3.202 | 0.825 |

SMILES: C=CCCC(=S)C(C)=O

---

| atom | x (Å) | y (Å) | z (Å) |
| --- | --- | --- | --- |
| C1 | 0.339 | -2.632 | 1.514 |
| C2 | -0.533 | -1.875 | 0.849 |
| C3 | -0.350 | -1.442 | -0.575 |
| C4 | -0.221 | 0.043 | -0.697 |
| C5 | -0.789 | 0.937 | -1.579 |
| C6 | -0.289 | 2.228 | -1.267 |
| C7 | 0.566 | 2.088 | -0.197 |
| S8 | 1.543 | 3.266 | 0.640 |
| N9 | 0.602 | 0.753 | 0.130 |
| H10 | 0.173 | -2.910 | 2.545 |
| H11 | 1.237 | -3.002 | 1.036 |
| H12 | -1.423 | -1.513 | 1.353 |
| H13 | -1.207 | -1.750 | -1.176 |
| H14 | 0.531 | -1.937 | -0.990 |
| H15 | -1.483 | 0.681 | -2.361 |
| H16 | -0.521 | 3.158 | -1.755 |
| H17 | 0.692 | 3.536 | 1.642 |
| H18 | 1.132 | 0.368 | 0.892 |

SMILES: C=CCc1ccc(S)[nH]1

---

| atom | x (Å) | y (Å) | z (Å) |
| --- | --- | --- | --- |
| C1 | 2.544 | 1.006 | 3.986 |
| C2 | 1.624 | 0.694 | 2.840 |
| C3 | 1.653 | 1.456 | 1.671 |
| C4 | 0.784 | 1.191 | 0.621 |
| C5 | -0.143 | 0.152 | 0.704 |
| C6 | -1.059 | -0.167 | -0.455 |
| C7 | -1.737 | 1.072 | -0.980 |
| C8 | -1.920 | 1.336 | -2.275 |
| C9 | -1.507 | 0.399 | -3.372 |
| C10 | -1.183 | -0.985 | -2.827 |
| C11 | -0.305 | -0.891 | -1.584 |
| C12 | 0.195 | -2.247 | -1.144 |
| F13 | -0.881 | -3.069 | -0.813 |
| C14 | -0.174 | -0.610 | 1.870 |
| C15 | 0.698 | -0.343 | 2.921 |
| H16 | 2.667 | 0.142 | 4.636 |
| H17 | 2.148 | 1.823 | 4.590 |
| H18 | 3.528 | 1.308 | 3.628 |
| H19 | 2.365 | 2.267 | 1.584 |
| H20 | 0.821 | 1.802 | -0.274 |
| H21 | -1.829 | -0.851 | -0.084 |
| H22 | -2.082 | 1.783 | -0.238 |
| H23 | -2.398 | 2.266 | -2.561 |
| H24 | -2.304 | 0.335 | -4.116 |
| H25 | -0.639 | 0.812 | -3.897 |
| H26 | -0.688 | -1.588 | -3.591 |
| H27 | -2.108 | -1.502 | -2.562 |
| H28 | 0.586 | -0.298 | -1.827 |
| H29 | 0.740 | -2.740 | -1.949 |
| H30 | 0.829 | -2.175 | -0.261 |
| H31 | -0.882 | -1.425 | 1.951 |
| H32 | 0.657 | -0.952 | 3.815 |

SMILES: Cc1ccc([C@H]2C=CCC[C@@H]2CF)cc1

---

| atom | x (Å) | y (Å) | z (Å) |
| --- | --- | --- | --- |
| C1 | 0.652 | -3.031 | -2.060 |
| C2 | 1.231 | -2.173 | -1.441 |
| C3 | 1.909 | -1.113 | -0.698 |
| C4 | 1.381 | 0.282 | -1.042 |
| C5 | -0.118 | 0.443 | -0.768 |
| C6 | -0.596 | 1.837 | -1.163 |
| C7 | -0.637 | 2.093 | -2.644 |
| O8 | -0.411 | 1.266 | -3.493 |
| C9 | -0.450 | 0.140 | 0.674 |
| C10 | -1.199 | -0.986 | 1.009 |
| C11 | -1.496 | -1.291 | 2.333 |
| C12 | -1.026 | -0.449 | 3.323 |
| F13 | -1.305 | -0.734 | 4.607 |
| C14 | -0.275 | 0.675 | 3.037 |
| C15 | 0.009 | 0.961 | 1.706 |
| H16 | 0.156 | -3.792 | -2.611 |
| H17 | 2.978 | -1.158 | -0.912 |
| H18 | 1.790 | -1.301 | 0.371 |
| H19 | 1.936 | 1.014 | -0.449 |
| H20 | 1.572 | 0.491 | -2.094 |
| H21 | -0.645 | -0.279 | -1.396 |
| H22 | 0.021 | 2.620 | -0.708 |
| H23 | -1.611 | 2.018 | -0.792 |
| H24 | -0.917 | 3.124 | -2.931 |
| H25 | -1.549 | -1.641 | 0.221 |
| H26 | -2.075 | -2.163 | 2.599 |
| H27 | 0.076 | 1.306 | 3.841 |
| H28 | 0.600 | 1.839 | 1.478 |

SMILES: C#CCC[C@H](CC=O)c1ccc(F)cc1

---

| atom | x (Å) | y (Å) | z (Å) |
| --- | --- | --- | --- |
| O1 | 1.971 | 1.155 | -2.005 |
| C2 | 0.941 | 0.868 | -1.424 |
| O3 | -0.255 | 1.296 | -1.819 |
| N4 | 0.866 | 0.073 | -0.304 |
| C5 | 2.027 | -0.463 | 0.365 |
| O6 | 1.892 | -1.096 | 1.365 |
| O7 | 3.183 | -0.205 | -0.213 |
| C8 | -0.374 | -0.178 | 0.302 |
| C9 | -1.253 | -1.197 | 0.184 |
| C10 | -2.321 | -0.884 | 1.083 |
| C11 | -1.991 | 0.294 | 1.665 |
| O12 | -0.797 | 0.745 | 1.199 |
| H13 | -0.098 | 1.845 | -2.597 |
| H14 | 3.035 | 0.347 | -1.013 |
| H15 | -1.147 | -2.058 | -0.450 |
| H16 | -3.208 | -1.461 | 1.271 |
| H17 | -2.472 | 0.918 | 2.394 |

SMILES: O=C(O)N(C(=O)O)c1ccco1

---

| atom | x (Å) | y (Å) | z (Å) |
| --- | --- | --- | --- |
| C1 | -2.256 | -0.807 | 0.622 |
| C2 | -0.857 | -0.309 | 0.997 |
| C3 | -0.151 | -1.378 | 1.834 |
| C4 | -1.038 | 0.945 | 1.855 |
| C5 | -0.062 | 0.024 | -0.295 |
| C6 | 0.271 | -1.231 | -1.097 |
| O7 | 0.265 | -0.885 | -2.482 |
| C8 | 1.196 | 0.859 | -0.031 |
| C9 | 2.046 | 1.185 | -1.262 |
| N10 | 1.384 | 1.935 | -2.321 |
| H11 | -2.228 | -1.710 | 0.013 |
| H12 | -2.799 | -0.042 | 0.066 |
| H13 | -2.825 | -1.038 | 1.523 |
| H14 | -0.712 | -1.560 | 2.753 |
| H15 | -0.075 | -2.326 | 1.302 |
| H16 | 0.854 | -1.064 | 2.119 |
| H17 | -0.099 | 1.282 | 2.289 |
| H18 | -1.457 | 1.763 | 1.267 |
| H19 | -1.726 | 0.734 | 2.674 |
| H20 | -0.736 | 0.612 | -0.927 |
| H21 | 1.255 | -1.614 | -0.805 |
| H22 | -0.461 | -2.019 | -0.917 |
| H23 | 0.525 | -1.655 | -2.990 |
| H24 | 1.831 | 0.338 | 0.693 |
| H25 | 0.909 | 1.806 | 0.431 |
| H26 | 2.434 | 0.270 | -1.708 |
| H27 | 2.912 | 1.758 | -0.930 |
| H28 | 0.945 | 2.766 | -1.945 |
| H29 | 0.658 | 1.363 | -2.730 |

SMILES: CC(C)(C)[C@H](CO)CCN

---

| atom | x (Å) | y (Å) | z (Å) |
| --- | --- | --- | --- |
| C1 | -1.292 | 0.423 | -0.943 |
| C2 | 0.212 | 0.446 | -0.729 |
| C3 | 0.623 | 0.255 | 0.728 |
| Si4 | 0.252 | -1.448 | 1.421 |
| N5 | 0.674 | 1.812 | -1.117 |
| O6 | 1.507 | 1.814 | -1.989 |
| H7 | -1.538 | 0.629 | -1.983 |
| H8 | -1.698 | -0.552 | -0.681 |
| H9 | -1.772 | 1.175 | -0.318 |
| H10 | 0.720 | -0.268 | -1.381 |
| H11 | 0.135 | 1.015 | 1.344 |
| H12 | 1.700 | 0.419 | 0.823 |
| H13 | -1.201 | -1.675 | 1.542 |
| H14 | 0.865 | -1.573 | 2.757 |
| H15 | 0.816 | -2.477 | 0.525 |

SMILES: C[C@H](C[SiH3])N=O